Calculated conformers of CC(=O)[C@@H]1N[C@@H]2CCC[C@@H]2[C@@H]1/C=C/c1ccc2ccccc2c1 (isolated molecules, atoms numbered as in the SMILES, hydrogens last, machine-learned potential, ±0.1 kcal/mol)

| conformer | shape | ΔE (kcal/mol) |
| --- | --- | --- |
| 1 | C1-C2-C4-N5 171°; C10-C11-C12-C13 110°; C12-C13-C14-C15 -2° | 0.00 |
| 2 | C1-C2-C4-N5 170°; C10-C11-C12-C13 106°; C12-C13-C14-C15 -8° | 0.01 |
| 3 | C1-C2-C4-N5 16°; C10-C11-C12-C13 130°; C12-C13-C14-C15 3° | 0.52 |
| 4 | C1-C2-C4-N5 -155°; C10-C11-C12-C13 123°; C12-C13-C14-C15 3°; hydrogen bond N5-H···O3 2.16 Å | 0.77 |
| 5 | C1-C2-C4-N5 -155°; C10-C11-C12-C13 122°; C12-C13-C14-C15 156°; hydrogen bond N5-H···O3 2.16 Å | 1.49 |